**Computed conformers (isolated molecules, atoms numbered as in the SMILES, hydrogens last, machine-learned potential, ±0.4 kJ/mol)**

**CC(C)(C)c1cnc2ccc3cc(OC(F)(F)F)ccc3c2c1**

{"conformer": "1", "shape": "C1-C2-C5-C6 -180°; C12-C13-O14-C15 -90°; C13-O14-C15-F16 -179°", "relative_energy_kj_per_mol": 0.00}
{"conformer": "2", "shape": "C1-C2-C5-C6 180°; C12-C13-O14-C15 0°; C13-O14-C15-F16 -61°", "relative_energy_kj_per_mol": 0.56}
{"conformer": "3", "shape": "C1-C2-C5-C6 -3°; C12-C13-O14-C15 -92°; C13-O14-C15-F16 -60°", "relative_energy_kj_per_mol": 2.55}

**CN(C)[C@H]1CC[C@H]1c1ccc(Cl)cc1**

{"conformer": "1", "shape": "C1-N2-C4-C5 -174°; C6-C7-C8-C9 51°", "relative_energy_kj_per_mol": 0.00}
{"conformer": "2", "shape": "C1-N2-C4-C5 180°; C6-C7-C8-C9 40°", "relative_energy_kj_per_mol": 3.97}
{"conformer": "3", "shape": "C1-N2-C4-C5 78°; C6-C7-C8-C9 153°", "relative_energy_kj_per_mol": 9.05}
{"conformer": "4", "shape": "C1-N2-C4-C5 -54°; C6-C7-C8-C9 -163°", "relative_energy_kj_per_mol": 9.89}

**CN(C)[C@H]1CC[C@@H]1c1ccc(Cl)cc1**

{"conformer": "1", "shape": "C1-N2-C4-C5 66°; C6-C7-C8-C9 -54°", "relative_energy_kj_per_mol": 0.00}
{"conformer": "2", "shape": "C1-N2-C4-C5 -50°; C6-C7-C8-C9 33°", "relative_energy_kj_per_mol": 7.03}
{"conformer": "3", "shape": "C1-N2-C4-C5 174°; C6-C7-C8-C9 -47°", "relative_energy_kj_per_mol": 7.27}
{"conformer": "4", "shape": "C1-N2-C4-C5 -45°; C6-C7-C8-C9 139°", "relative_energy_kj_per_mol": 10.45}